Bond lengths and angles of N[C@@H]1CCC=C[C@H]1Br (calculated, isolated molecules, atoms numbered as in the SMILES, hydrogens last)

bond: length (Å)
- N1-C2: 1.455
- C2-C3: 1.523
- C3-C4: 1.523
- C4-C5: 1.500
- C5=C6: 1.335
- C6-C7: 1.493
- C7-Br8: 1.972
- C7-C2: 1.517

angle: value (degrees)
- N1-C2-C3: 110.0
- N1-C2-C7: 109.5
- C3-C2-C7: 108.3
- C2-C3-C4: 110.5
- C3-C4-C5: 111.2
- C4-C5-C6: 123.3
- C5-C6-C7: 122.4
- C6-C7-Br8: 108.7
- C6-C7-C2: 113.2
- Br8-C7-C2: 109.2